**Electron affinities of radicals (computed, isolated molecules, 298.15 K, ±0.4 kcal/mol)**

radical: anion, electron affinity (kcal/mol)
CCc1nc([S])cs1: CCc1nc([S-])cs1, 53.6
C=C[N]C(N)C=C: C=C[N-]C(N)C=C, 35.2
C=CNC([NH])C=C: C=CNC([NH-])C=C, 32.6
NCc1ncccc1[S]: NCc1ncccc1[S-], 64.7
[NH]c1ccc(C=O)[nH]1: [NH-]c1ccc(C=O)[nH]1, 46.3
NC1=CC=C(C=O)[N]1: Nc1ccc(C=O)[n-]1, 52.6
[NH]C1CCNC1: [NH-]C1CCNC1, 23.1
NC1CC[N]C1: NC1CC[N-]C1, 17.8